Computed positions (Å) and forces (meV/Å, ±9), distorted molecules. Atoms in the order of the SMILES, hydrogens last

C#CCOC(=O)OCc1ccc(OC)cc1

Energy above the relaxed shape: 11386 meV

atom x y z Fx Fy Fz
C1 0.263 0.536 -6.060 574 -2211 2979
C2 0.363 -0.172 -5.056 436 489 -815
C3 0.260 -1.120 -3.898 -10900 3141 -8856
O4 -0.853 -0.608 -3.110 -3041 -19224 -18253
C5 -0.600 0.152 -2.394 13837 17334 13797
O6 0.548 0.727 -2.188 -1982 -1587 -869
O7 -1.574 0.401 -1.752 -9216 4642 9693
C8 -1.403 1.422 -0.477 1887 2432 -1168
C9 -0.815 0.949 0.871 -8273 -1273 -4344
C10 0.461 0.833 1.065 2764 6155 -9739
C11 0.928 0.358 2.064 -2006 -7265 11353
C12 -0.151 -0.452 2.996 17854 1989 513
O13 0.448 -1.206 3.934 -865 -1066 1841
C14 1.862 -1.253 4.322 -2760 1301 4625
C15 -1.299 -0.403 2.672 -14318 -3754 3676
C16 -1.761 0.243 1.621 -1677 3973 -4766
H17 0.614 1.147 -6.814 -45 940 -1160
H18 0.968 -1.347 -3.405 9579 -2040 6577
H19 -0.170 -2.013 -4.336 -23 -317 55
H20 -0.767 2.135 -1.054 177 -654 1021
H21 -2.220 2.137 -0.178 -656 -1911 -1219
H22 1.113 1.309 0.291 -429 -455 587
H23 1.856 0.214 2.366 4125 -229 920
H24 1.828 -1.947 5.410 273 1544 -3697
H25 2.142 -0.209 4.794 -9 -1886 -1644
H26 2.365 -1.647 3.485 1316 -318 -397
H27 -2.095 -0.921 3.449 1879 916 -2085
H28 -2.819 0.360 1.199 1497 -670 1374

CC(=O)[C@H]1CC[C@@H]([C@@H]2CO2)CC1

Energy above the relaxed shape: 5905 meV

atom x y z Fx Fy Fz
C1 -2.818 -2.035 0.080 1541 5680 -1198
C2 -1.146 -1.930 0.183 -11489 -1824 -1323
O3 -0.675 -2.777 -0.389 5977 -5556 -4414
C4 -0.839 -1.090 1.133 6881 5049 8989
C5 0.825 -0.975 1.189 -2253 -4350 2602
C6 1.402 -0.456 0.018 3142 2410 -3702
C7 0.916 1.054 -0.236 -3495 -5652 1793
C8 1.506 1.478 -1.433 605 4412 -1503
C9 2.595 2.498 -1.416 -319 -1836 -4705
O10 1.349 3.010 -1.788 -609 -483 1718
C11 -0.732 0.836 -0.169 4234 6899 -8108
C12 -1.277 0.313 0.988 3662 -35 3072
H13 -3.170 -2.853 -0.406 -517 -2839 -973
H14 -3.098 -1.160 -0.711 360 -1581 1980
H15 -3.287 -1.819 1.026 -346 23 150
H16 -1.158 -1.489 2.193 406 359 -2156
H17 1.156 -2.041 1.229 -327 440 102
H18 1.247 -0.606 2.102 -394 885 613
H19 2.573 -0.412 0.132 -1975 -324 -366
H20 1.152 -1.117 -0.874 436 984 896
H21 1.093 1.498 0.673 1166 1905 1651
H22 1.213 1.081 -2.364 220 -1282 -668
H23 3.080 2.726 -0.531 608 762 1686
H24 3.185 2.465 -2.377 275 5 1578
H25 -0.836 0.432 -1.207 -886 -783 1067
H26 -0.970 1.999 -0.480 -336 -2549 1342
H27 -2.226 0.412 1.001 -6791 388 -133
H28 -0.972 1.020 1.799 224 -1106 12

Cc1ccc(/C=C/OC(F)(F)F)cc1

Energy above the relaxed shape: 2355 meV

atom x y z Fx Fy Fz
C1 -2.854 3.084 -0.171 -149 7 -2806
C2 -1.978 1.824 -0.134 1985 2153 1039
C3 -0.583 1.956 0.217 -3664 4892 -308
C4 0.153 0.870 0.359 2974 -1246 498
C5 -0.394 -0.354 0.134 -110 -4589 -36
C6 0.474 -1.671 0.270 -1725 7015 -884
C7 1.745 -1.621 0.107 4451 -1272 621
O8 2.456 -2.850 0.241 9 649 452
C9 3.816 -2.795 -0.034 -3371 -2826 4589
F10 3.959 -2.522 -1.217 1933 2054 -5081
F11 4.194 -4.088 0.141 733 1203 551
F12 4.451 -1.945 0.795 101 -787 -773
C13 -1.792 -0.528 -0.222 7538 -1088 1765
C14 -2.459 0.544 -0.335 -5707 5647 -947
H15 -2.302 4.010 -0.420 232 -684 -24
H16 -3.385 3.372 0.690 -528 -357 1529
H17 -3.654 3.031 -0.984 1019 -228 923
H18 -0.181 3.025 0.444 -665 -2107 -526
H19 1.206 1.031 0.636 -495 -582 -67
H20 0.030 -2.540 0.270 -2428 -4339 315
H21 2.482 -0.824 0.063 -867 460 -209
H22 -2.136 -1.448 -0.357 -1493 -3633 -563
H23 -3.530 0.539 -0.566 227 -342 -56